**Reaction thermochemistry, computed (gas phase, 298.15 K, ±0.017 to 0.06 eV)**

{"reaction": "FC1CCOCC1 + ClCl (chlorine) ⇌ FC1(Cl)CCOCC1 + Cl (hydrogen chloride)", "type": "chlorination of a saturated carbon", "delta_h_ev": -1.434, "gibbs_energy_of_reaction_ev": -1.393}
{"reaction": "FC1CCOCC1 + ClCl (chlorine) ⇌ FC1CCOCC1Cl + Cl (hydrogen chloride)", "type": "chlorination of a saturated carbon", "delta_h_ev": -1.273, "gibbs_energy_of_reaction_ev": -1.251}
{"reaction": "C#CC(=O)C(=CC=C)C(C)(C)C + Br (hydrogen bromide) ⇌ C#CC(=O)C(C(Br)C=C)C(C)(C)C", "type": "addition of hydrogen bromide to the C=C bond", "delta_h_ev": -0.508, "gibbs_energy_of_reaction_ev": -0.009}
{"reaction": "C#CC(=O)C(=CC=C)C(C)(C)C + O (water) ⇌ C#CC(=O)C(C(O)C=C)C(C)(C)C", "type": "addition of water to the C=C bond", "delta_h_ev": -0.288, "gibbs_energy_of_reaction_ev": 0.232}
{"reaction": "C#CC(=O)C(=CC=C)C(C)(C)C + Cl (hydrogen chloride) ⇌ C#CC(=O)C(Cl)(CC=C)C(C)(C)C", "type": "addition of hydrogen chloride to the C=C bond", "delta_h_ev": -0.398, "gibbs_energy_of_reaction_ev": 0.097}
{"reaction": "C#CC(=O)C(=CC=C)C(C)(C)C + C=CC=C (1,3-butadiene) ⇌ C#CC(=O)C1(C(C)(C)C)CC=CCC1C=C", "type": "Diels-Alder reaction with 1,3-butadiene", "delta_h_ev": -1.372, "gibbs_energy_of_reaction_ev": -0.651}
{"reaction": "C#CC(=O)C(=CC=C)C(C)(C)C + CN (methylamine) ⇌ C#CC(=NC)C(=CC=C)C(C)(C)C + O (water)", "type": "imine formation with methylamine", "delta_h_ev": -0.269, "gibbs_energy_of_reaction_ev": -0.214}
{"reaction": "C#CC(=O)C(=CC=C)C(C)(C)C + ClCl (chlorine) ⇌ C#CC(=O)C(=CC=C)C(C)(C)CCl + Cl (hydrogen chloride)", "type": "chlorination of a saturated carbon", "delta_h_ev": -1.256, "gibbs_energy_of_reaction_ev": -1.212}
{"reaction": "C#CC(=O)C(=CC=C)C(C)(C)C + [H][H] (hydrogen) ⇌ C#CC(=O)C(=CCC)C(C)(C)C", "type": "hydrogenation of the C=C bond", "delta_h_ev": -1.164, "gibbs_energy_of_reaction_ev": -0.795}
{"reaction": "C#CC(=O)C(=CC=C)C(C)(C)C + C#N (hydrogen cyanide) ⇌ C#CC(O)(C#N)C(=CC=C)C(C)(C)C", "type": "addition of hydrogen cyanide to the carbonyl group", "delta_h_ev": -0.065, "gibbs_energy_of_reaction_ev": 0.443}
{"reaction": "ON=CC(CF)C(Nc1ncon1)c1ncns1 + ClCl (chlorine) ⇌ ON=CC(C(F)Cl)C(Nc1ncon1)c1ncns1 + Cl (hydrogen chloride)", "type": "chlorination of a saturated carbon", "delta_h_ev": -1.246, "gibbs_energy_of_reaction_ev": -1.226}
{"reaction": "ON=CC(CF)C(Nc1ncon1)c1ncns1 + [H][H] (hydrogen) ⇌ ONCC(CF)C(Nc1ncon1)c1ncns1", "type": "hydrogenation of the C=N bond", "delta_h_ev": -0.567, "gibbs_energy_of_reaction_ev": -0.167}
{"reaction": "ON=CC(CF)C(Nc1ncon1)c1ncns1 + ClCl (chlorine) ⇌ ON=CC(CF)C(Nc1ncon1)c1nc(Cl)ns1 + Cl (hydrogen chloride)", "type": "chlorination of the aromatic ring", "delta_h_ev": -1.130, "gibbs_energy_of_reaction_ev": -1.086}
{"reaction": "ON=CC(CF)C(Nc1ncon1)c1ncns1 + O[N+](=O)[O-] (nitric acid) ⇌ O=[N+]([O-])c1nc(NC(c2ncns2)C(C=NO)CF)no1 + O (water)", "type": "nitration of the aromatic ring with nitric acid", "delta_h_ev": -0.652, "gibbs_energy_of_reaction_ev": -0.579}
{"reaction": "ON=CC(CF)C(Nc1ncon1)c1ncns1 + C (methane) ⇌ CC(C=NO)C(Nc1ncon1)c1ncns1 + CF (fluoromethane)", "type": "exchange of groups with methane", "delta_h_ev": 0.176, "gibbs_energy_of_reaction_ev": 0.106}
{"reaction": "ON=CC(CF)C(Nc1ncon1)c1ncns1 + C (methane) ⇌ CC(Nc1ncon1)c1ncns1 + ON=CCCF", "type": "exchange of groups with methane", "delta_h_ev": 0.155, "gibbs_energy_of_reaction_ev": 0.013}
{"reaction": "ON=CC(CF)C(Nc1ncon1)c1ncns1 + O[N+](=O)[O-] (nitric acid) ⇌ O=[N+]([O-])c1nsc(C(Nc2ncon2)C(C=NO)CF)n1 + O (water)", "type": "nitration of the aromatic ring with nitric acid", "delta_h_ev": -0.918, "gibbs_energy_of_reaction_ev": -0.854}
{"reaction": "ON=CC(CF)C(Nc1ncon1)c1ncns1 + ClCl (chlorine) ⇌ ON=CC(CF)C(Cl)(Nc1ncon1)c1ncns1 + Cl (hydrogen chloride)", "type": "chlorination of a saturated carbon", "delta_h_ev": -1.034, "gibbs_energy_of_reaction_ev": -0.998}
{"reaction": "O=C(NO)Nc1ccco1 + ClCl (chlorine) ⇌ O=C(NO)Nc1ccc(Cl)o1 + Cl (hydrogen chloride)", "type": "chlorination of the aromatic ring", "delta_h_ev": -1.129, "gibbs_energy_of_reaction_ev": -1.106}
{"reaction": "O=C(NO)Nc1ccco1 + O (water) ⇌ NO (hydroxylamine) + O=C(O)Nc1ccco1", "type": "hydrolysis of the C(=O)-N bond", "delta_h_ev": 0.086, "gibbs_energy_of_reaction_ev": 0.023}
{"reaction": "O=C(NO)Nc1ccco1 + O[N+](=O)[O-] (nitric acid) ⇌ O=C(NO)Nc1cc([N+](=O)[O-])co1 + O (water)", "type": "nitration of the aromatic ring with nitric acid", "delta_h_ev": -1.169, "gibbs_energy_of_reaction_ev": -1.105}
{"reaction": "O=C(NO)Nc1ccco1 + ClCl (chlorine) ⇌ O=C(NO)Nc1cc(Cl)co1 + Cl (hydrogen chloride)", "type": "chlorination of the aromatic ring", "delta_h_ev": -1.132, "gibbs_energy_of_reaction_ev": -1.109}
{"reaction": "O=C(NO)Nc1ccco1 + O (water) ⇌ Nc1ccco1 (2-aminofuran) + O=C(O)NO", "type": "hydrolysis of the C(=O)-N bond", "delta_h_ev": 0.203, "gibbs_energy_of_reaction_ev": 0.135}
{"reaction": "O=C(NO)Nc1ccco1 + O[N+](=O)[O-] (nitric acid) ⇌ O=C(NO)Nc1occc1[N+](=O)[O-] + O (water)", "type": "nitration of the aromatic ring with nitric acid", "delta_h_ev": -1.225, "gibbs_energy_of_reaction_ev": -1.144}
{"reaction": "C(=Cc1cccc2nccnc12)c1nnsn1 + Cl (hydrogen chloride) ⇌ ClC(Cc1cccc2nccnc12)c1nnsn1", "type": "addition of hydrogen chloride to the C=C bond", "delta_h_ev": -0.439, "gibbs_energy_of_reaction_ev": 0.057}
{"reaction": "C(=Cc1cccc2nccnc12)c1nnsn1 + O[N+](=O)[O-] (nitric acid) ⇌ O=[N+]([O-])c1cc(C=Cc2nnsn2)c2nccnc2c1 + O (water)", "type": "nitration of the aromatic ring with nitric acid", "delta_h_ev": -1.236, "gibbs_energy_of_reaction_ev": -1.169}
{"reaction": "C(=Cc1cccc2nccnc12)c1nnsn1 + O (water) ⇌ OC(Cc1nnsn1)c1cccc2nccnc12", "type": "addition of water to the C=C bond", "delta_h_ev": -0.376, "gibbs_energy_of_reaction_ev": 0.162}
{"reaction": "C(=Cc1cccc2nccnc12)c1nnsn1 + Cl (hydrogen chloride) ⇌ ClC(Cc1nnsn1)c1cccc2nccnc12", "type": "addition of hydrogen chloride to the C=C bond", "delta_h_ev": -0.479, "gibbs_energy_of_reaction_ev": 0.026}
{"reaction": "C(=Cc1cccc2nccnc12)c1nnsn1 + C=CC=C (1,3-butadiene) ⇌ C1=CCC(c2cccc3nccnc23)C(c2nnsn2)C1", "type": "Diels-Alder reaction with 1,3-butadiene", "delta_h_ev": -1.612, "gibbs_energy_of_reaction_ev": -0.932}
{"reaction": "C(=Cc1cccc2nccnc12)c1nnsn1 + Br (hydrogen bromide) ⇌ BrC(Cc1nnsn1)c1cccc2nccnc12", "type": "addition of hydrogen bromide to the C=C bond", "delta_h_ev": -0.560, "gibbs_energy_of_reaction_ev": -0.055}
{"reaction": "C(=Cc1cccc2nccnc12)c1nnsn1 + ClCl (chlorine) ⇌ Clc1ccc(C=Cc2nnsn2)c2nccnc12 + Cl (hydrogen chloride)", "type": "chlorination of the aromatic ring", "delta_h_ev": -1.174, "gibbs_energy_of_reaction_ev": -1.145}
{"reaction": "NCC1CCCC1OP(=O)(O)O + ClCl (chlorine) ⇌ NCC1CCC(Cl)C1OP(=O)(O)O + Cl (hydrogen chloride)", "type": "chlorination of a saturated carbon", "delta_h_ev": -1.261, "gibbs_energy_of_reaction_ev": -1.219}
{"reaction": "NCC1CCCC1OP(=O)(O)O + O (water) ⇌ NCC1CCCC1O + O=P(O)(O)O (phosphoric acid)", "type": "hydrolysis of the phosphate", "delta_h_ev": 0.369, "gibbs_energy_of_reaction_ev": 0.248}
{"reaction": "NCC1CCCC1OP(=O)(O)O + ClCl (chlorine) ⇌ NCC1(Cl)CCCC1OP(=O)(O)O + Cl (hydrogen chloride)", "type": "chlorination of a saturated carbon", "delta_h_ev": -1.460, "gibbs_energy_of_reaction_ev": -1.415}
{"reaction": "NCC1CCCC1OP(=O)(O)O + C (methane) ⇌ CC1CCCC1OP(=O)(O)O + CN (methylamine)", "type": "exchange of groups with methane", "delta_h_ev": 0.514, "gibbs_energy_of_reaction_ev": 0.335}
{"reaction": "COP(OC)OCc1cccs1 + O[N+](=O)[O-] (nitric acid) ⇌ COP(OC)OCc1sccc1[N+](=O)[O-] + O (water)", "type": "nitration of the aromatic ring with nitric acid", "delta_h_ev": -1.226, "gibbs_energy_of_reaction_ev": -1.132}
{"reaction": "COP(OC)OCc1cccs1 + ClCl (chlorine) ⇌ COP(OC)OCc1cc(Cl)cs1 + Cl (hydrogen chloride)", "type": "chlorination of the aromatic ring", "delta_h_ev": -1.193, "gibbs_energy_of_reaction_ev": -1.161}
{"reaction": "COP(OC)OCc1cccs1 + ClCl (chlorine) ⇌ COP(OC)OCc1sccc1Cl + Cl (hydrogen chloride)", "type": "chlorination of the aromatic ring", "delta_h_ev": -1.219, "gibbs_energy_of_reaction_ev": -1.196}
{"reaction": "COP(OC)OCc1cccs1 + C (methane) ⇌ COP(OC)OC (trimethyl phosphite) + Cc1cccs1 (2-methylthiophene)", "type": "exchange of groups with methane", "delta_h_ev": 0.199, "gibbs_energy_of_reaction_ev": 0.042}
{"reaction": "COP(OC)OCc1cccs1 + ClCl (chlorine) ⇌ COP(OC)OC(Cl)c1cccs1 + Cl (hydrogen chloride)", "type": "chlorination of a saturated carbon", "delta_h_ev": -1.335, "gibbs_energy_of_reaction_ev": -1.310}
{"reaction": "COP(OC)OCc1cccs1 + ClCl (chlorine) ⇌ COP(OCCl)OCc1cccs1 + Cl (hydrogen chloride)", "type": "chlorination of a saturated carbon", "delta_h_ev": -1.328, "gibbs_energy_of_reaction_ev": -1.276}
{"reaction": "COP(OC)OCc1cccs1 + O[N+](=O)[O-] (nitric acid) ⇌ COP(OC)OCc1ccc([N+](=O)[O-])s1 + O (water)", "type": "nitration of the aromatic ring with nitric acid", "delta_h_ev": -1.165, "gibbs_energy_of_reaction_ev": -1.090}
{"reaction": "c1ccc(OCC23CCCC(OCc4cn[nH]n4)C2SCN3)cc1 + C (methane) ⇌ CC12CCCC(OCc3cn[nH]n3)C1SCN2 + COc1ccccc1 (anisole)", "type": "exchange of groups with methane", "delta_h_ev": 0.224, "gibbs_energy_of_reaction_ev": 0.090}
{"reaction": "c1ccc(OCC23CCCC(OCc4cn[nH]n4)C2SCN3)cc1 + O[N+](=O)[O-] (nitric acid) ⇌ O=[N+]([O-])c1n[nH]nc1COC1CCCC2(COc3ccccc3)NCSC12 + O (water)", "type": "nitration of the aromatic ring with nitric acid", "delta_h_ev": -0.851, "gibbs_energy_of_reaction_ev": -0.757}
{"reaction": "c1ccc(OCC23CCCC(OCc4cn[nH]n4)C2SCN3)cc1 + O[N+](=O)[O-] (nitric acid) ⇌ O=[N+]([O-])c1ccc(OCC23CCCC(OCc4cn[nH]n4)C2SCN3)cc1 + O (water)", "type": "nitration of the aromatic ring with nitric acid", "delta_h_ev": -1.339, "gibbs_energy_of_reaction_ev": -1.292}
{"reaction": "c1ccc(OCC23CCCC(OCc4cn[nH]n4)C2SCN3)cc1 + ClCl (chlorine) ⇌ ClC12SCNC1(COc1ccccc1)CCCC2OCc1cn[nH]n1 + Cl (hydrogen chloride)", "type": "chlorination of a saturated carbon", "delta_h_ev": -1.152, "gibbs_energy_of_reaction_ev": -1.106}
{"reaction": "c1ccc(OCC23CCCC(OCc4cn[nH]n4)C2SCN3)cc1 + ClCl (chlorine) ⇌ ClC1CCC(OCc2cn[nH]n2)C2SCNC12COc1ccccc1 + Cl (hydrogen chloride)", "type": "chlorination of a saturated carbon", "delta_h_ev": -1.219, "gibbs_energy_of_reaction_ev": -1.216}
{"reaction": "c1ccc(OCC23CCCC(OCc4cn[nH]n4)C2SCN3)cc1 + ClCl (chlorine) ⇌ Clc1cccc(OCC23CCCC(OCc4cn[nH]n4)C2SCN3)c1 + Cl (hydrogen chloride)", "type": "chlorination of the aromatic ring", "delta_h_ev": -1.103, "gibbs_energy_of_reaction_ev": -1.095}
{"reaction": "c1ccc(OCC23CCCC(OCc4cn[nH]n4)C2SCN3)cc1 + ClCl (chlorine) ⇌ Clc1ccc(OCC23CCCC(OCc4cn[nH]n4)C2SCN3)cc1 + Cl (hydrogen chloride)", "type": "chlorination of the aromatic ring", "delta_h_ev": -1.166, "gibbs_energy_of_reaction_ev": -1.124}
{"reaction": "c1ccc(OCC23CCCC(OCc4cn[nH]n4)C2SCN3)cc1 + C (methane) ⇌ COC1CCCC2(COc3ccccc3)NCSC12 + Cc1cn[nH]n1", "type": "exchange of groups with methane", "delta_h_ev": 0.172, "gibbs_energy_of_reaction_ev": 0.005}
{"reaction": "N#Cc1ccncc1C#N + O[N+](=O)[O-] (nitric acid) ⇌ N#Cc1ccnc([N+](=O)[O-])c1C#N + O (water)", "type": "nitration of the aromatic ring with nitric acid", "delta_h_ev": -0.841, "gibbs_energy_of_reaction_ev": -0.799}
{"reaction": "N#Cc1ccncc1C#N + C (methane) ⇌ C#N (hydrogen cyanide) + Cc1cnccc1C#N", "type": "exchange of groups with methane", "delta_h_ev": 0.094, "gibbs_energy_of_reaction_ev": 0.063}
{"reaction": "N#Cc1ccncc1C#N + O (water) ⇌ N#Cc1ccncc1C(N)=O", "type": "addition of water to the C≡N bond", "delta_h_ev": -0.881, "gibbs_energy_of_reaction_ev": -0.380}
{"reaction": "N#Cc1ccncc1C#N + O[N+](=O)[O-] (nitric acid) ⇌ N#Cc1cncc([N+](=O)[O-])c1C#N + O (water)", "type": "nitration of the aromatic ring with nitric acid", "delta_h_ev": -0.834, "gibbs_energy_of_reaction_ev": -0.775}
{"reaction": "N#Cc1ccncc1C#N + O (water) ⇌ N#Cc1cnccc1C(N)=O", "type": "addition of water to the C≡N bond", "delta_h_ev": -0.938, "gibbs_energy_of_reaction_ev": -0.434}
{"reaction": "N#Cc1ccncc1C#N + C (methane) ⇌ C#N (hydrogen cyanide) + Cc1ccncc1C#N", "type": "exchange of groups with methane", "delta_h_ev": 0.037, "gibbs_energy_of_reaction_ev": 0.002}
{"reaction": "N#Cc1ccncc1C#N + ClCl (chlorine) ⇌ N#Cc1cncc(Cl)c1C#N + Cl (hydrogen chloride)", "type": "chlorination of the aromatic ring", "delta_h_ev": -1.112, "gibbs_energy_of_reaction_ev": -1.091}
{"reaction": "N#Cc1ccncc1C#N + ClCl (chlorine) ⇌ N#Cc1ccnc(Cl)c1C#N + Cl (hydrogen chloride)", "type": "chlorination of the aromatic ring", "delta_h_ev": -1.205, "gibbs_energy_of_reaction_ev": -1.182}
{"reaction": "CSCCC(C)C(C)=O + NO (hydroxylamine) ⇌ CSCCC(C)C(C)=NO + O (water)", "type": "oxime formation", "delta_h_ev": -0.391, "gibbs_energy_of_reaction_ev": -0.373}
{"reaction": "CSCCC(C)C(C)=O + OO (hydrogen peroxide) ⇌ CC(=O)C(C)CCS(C)=O + O (water)", "type": "oxidation of the sulfur atom with hydrogen peroxide", "delta_h_ev": -2.252, "gibbs_energy_of_reaction_ev": -2.187}
{"reaction": "CSCCC(C)C(C)=O + C (methane) ⇌ CC (ethane) + CSCCCC(C)=O", "type": "exchange of groups with methane", "delta_h_ev": 0.162, "gibbs_energy_of_reaction_ev": 0.118}
{"reaction": "CSCCC(C)C(C)=O + O (water) ⇌ CSCCC(C)C(C)(O)O", "type": "hydration of the carbonyl group", "delta_h_ev": -0.103, "gibbs_energy_of_reaction_ev": 0.424}
{"reaction": "CSCCC(C)C(C)=O + CN (methylamine) ⇌ CN=C(C)C(C)CCSC + O (water)", "type": "imine formation with methylamine", "delta_h_ev": 0.051, "gibbs_energy_of_reaction_ev": 0.065}
{"reaction": "CSCCC(C)C(C)=O + ClCl (chlorine) ⇌ CSCCC(CCl)C(C)=O + Cl (hydrogen chloride)", "type": "chlorination of a saturated carbon", "delta_h_ev": -1.169, "gibbs_energy_of_reaction_ev": -1.181}
{"reaction": "CSCCC(C)C(C)=O + CO (methanol) ⇌ COC(C)(O)C(C)CCSC", "type": "addition of methanol to the carbonyl group", "delta_h_ev": -0.290, "gibbs_energy_of_reaction_ev": 0.295}
{"reaction": "CSCCC(C)C(C)=O + ClCl (chlorine) ⇌ CSCC(Cl)C(C)C(C)=O + Cl (hydrogen chloride)", "type": "chlorination of a saturated carbon", "delta_h_ev": -1.224, "gibbs_energy_of_reaction_ev": -1.226}
{"reaction": "C#CCC(=N)CC(=O)OC + ClCl (chlorine) ⇌ C#CC(Cl)C(=N)CC(=O)OC + Cl (hydrogen chloride)", "type": "chlorination of a saturated carbon", "delta_h_ev": -1.115, "gibbs_energy_of_reaction_ev": -1.079}
{"reaction": "C#CCC(=N)CC(=O)OC + [H][H] (hydrogen) ⇌ C#CCC(N)CC(=O)OC", "type": "hydrogenation of the C=N bond", "delta_h_ev": -1.058, "gibbs_energy_of_reaction_ev": -0.671}
{"reaction": "C#CCC(=N)CC(=O)OC + O (water) ⇌ C#CCC(=N)CC(=O)O + CO (methanol)", "type": "hydrolysis of the C(=O)-O bond", "delta_h_ev": 0.212, "gibbs_energy_of_reaction_ev": 0.160}
{"reaction": "C#CCC(=N)CC(=O)OC + [H][H] (hydrogen) ⇌ C=CCC(=N)CC(=O)OC", "type": "hydrogenation of the C#C bond to C=C", "delta_h_ev": -1.787, "gibbs_energy_of_reaction_ev": -1.413}
{"reaction": "C#CCC(=N)CC(=O)OC + C (methane) ⇌ C#CC (propyne) + COC(=O)CC(C)=N", "type": "exchange of groups with methane", "delta_h_ev": 0.035, "gibbs_energy_of_reaction_ev": -0.039}
{"reaction": "C#CCC(=N)CC(=O)OC + ClCl (chlorine) ⇌ C#CCC(=N)CC(=O)OCCl + Cl (hydrogen chloride)", "type": "chlorination of a saturated carbon", "delta_h_ev": -1.216, "gibbs_energy_of_reaction_ev": -1.181}
{"reaction": "C#CCC(=N)CC(=O)OC + C (methane) ⇌ C#CCC=N + CCC(=O)OC", "type": "exchange of groups with methane", "delta_h_ev": 0.258, "gibbs_energy_of_reaction_ev": 0.147}
{"reaction": "N=CC=CO + C (methane) ⇌ C=N + CC=CO", "type": "exchange of groups with methane", "delta_h_ev": 0.881, "gibbs_energy_of_reaction_ev": 0.734}
{"reaction": "N=CC=CO + O (water) ⇌ N=CC(O)CO", "type": "addition of water to the C=C bond", "delta_h_ev": 0.100, "gibbs_energy_of_reaction_ev": 0.555}
{"reaction": "N=CC=CO + Br (hydrogen bromide) ⇌ N=CCC(O)Br", "type": "addition of hydrogen bromide to the C=C bond", "delta_h_ev": -0.306, "gibbs_energy_of_reaction_ev": 0.125}
{"reaction": "N=CC=CO + O (water) ⇌ N=CCC(O)O", "type": "addition of water to the C=C bond", "delta_h_ev": -0.223, "gibbs_energy_of_reaction_ev": 0.228}
{"reaction": "N=CC=CO + [H][H] (hydrogen) ⇌ NCC=CO", "type": "hydrogenation of the C=N bond", "delta_h_ev": -0.627, "gibbs_energy_of_reaction_ev": -0.272}
{"reaction": "N=CC=CO + C=CC=C (1,3-butadiene) ⇌ N=CC1CC=CCC1O", "type": "Diels-Alder reaction with 1,3-butadiene", "delta_h_ev": -1.255, "gibbs_energy_of_reaction_ev": -0.645}
{"reaction": "N=CC=CO + C (methane) ⇌ C=CO (vinyl alcohol) + CC=N", "type": "exchange of groups with methane", "delta_h_ev": 0.688, "gibbs_energy_of_reaction_ev": 0.562}
{"reaction": "N=CC=CO + Br (hydrogen bromide) ⇌ N=CC(Br)CO", "type": "addition of hydrogen bromide to the C=C bond", "delta_h_ev": -0.133, "gibbs_energy_of_reaction_ev": 0.302}